Reaction enthalpies from bond strengths (computed, gas phase, 298.15 K, bond dissociation enthalpies in kJ/mol, ±2 kJ/mol)

CC(CO)c1ccco1 + Br -> CC(CBr)c1ccco1 + O: ΔH -30.2 kJ/mol
  broken: C-O in CC(CO)c1ccco1 403.5, Br-H in Br 364.7
  formed: C-Br in CC(CBr)c1ccco1 302.0, O-H in O 496.4